Computed electron affinities of radicals (gas phase, 298.15 K, from a machine-learned potential, ±0.4 kcal/mol)

radical,anion,electron affinity (kcal/mol)
[S]CC=NCC1CC1,[S-]CC=NCC1CC1,54.7
[S]CC=NCc1ccccc1,[S-]CC=NCc1ccccc1,55.5
[S]CC=NCCl,[S-]CC=NCCl,59.6
[S]CC=NCBr,[S-]CC=NCBr,60.2